Conformers, calculated (gas phase, atoms numbered as in the SMILES, hydrogens last, from a machine-learned potential, ±0.1 kcal/mol)

**O=C(O)c1noc(Cc2cnncn2)n1**

{"conformer": "1", "shape": "O1-C2-O3-H16 0°; O1-C2-C4-N5 -177°; O6-C7-C8-C9 -104°; C7-C8-C9-C10 -55°", "relative_energy_kcal_per_mol": 0.00}
{"conformer": "2", "shape": "O1-C2-O3-H16 0°; O1-C2-C4-N5 -1°; O6-C7-C8-C9 106°; C7-C8-C9-C10 54°", "relative_energy_kcal_per_mol": 0.60}
{"conformer": "3", "shape": "O1-C2-O3-H16 0°; O1-C2-C4-N5 -178°; O6-C7-C8-C9 83°; C7-C8-C9-C10 -63°", "relative_energy_kcal_per_mol": 0.77}
{"conformer": "4", "shape": "O1-C2-O3-H16 180°; O1-C2-C4-N5 0°; O6-C7-C8-C9 -168°; C7-C8-C9-C10 -87°; hydrogen bond O3-H···N15 2.13 Å", "relative_energy_kcal_per_mol": 0.99}

**O=C(O)c1noc2ccccc12**

{"conformer": "1", "shape": "O1-C2-O3-H13 -180°; O1-C2-C4-N5 180°; hydrogen bond O3-H···N5 2.13 Å", "relative_energy_kcal_per_mol": 0.00}
{"conformer": "2", "shape": "O1-C2-O3-H13 0°; O1-C2-C4-N5 180°", "relative_energy_kcal_per_mol": 0.55}
{"conformer": "3", "shape": "O1-C2-O3-H13 0°; O1-C2-C4-N5 -1°", "relative_energy_kcal_per_mol": 2.13}